# Conformers (computed, isolated molecules, atoms numbered as in the SMILES, hydrogens last, machine-learned potential, ±0.4 kJ/mol)

## CN[C@H]1CCOC1

conformer: shape, ΔE (kJ/mol)
- 1: C1-N2-C3-C4 81°, 0.00
- 2: C1-N2-C3-C4 175°, 0.53
- 3: C1-N2-C3-C4 176°, 3.73
- 4: C1-N2-C3-C4 -69°, 6.55
- 5: C1-N2-C3-C4 -59°, 13.11

## CSCC(=O)C[C@H](O)Oc1ccccc1

- 1: C1-S2-C3-C4 60°; S2-C3-C4-O5 -106°; C3-C4-C6-C7 -146°; C4-C6-C7-O8 -169°; C6-C7-O8-H24 -61°, 0.00
- 2: C1-S2-C3-C4 -66°; S2-C3-C4-O5 2°; C3-C4-C6-C7 122°; C4-C6-C7-O8 65°; C6-C7-O8-H24 -43°; hydrogen bond O8-H···O5 1.99 Å, 0.98
- 3: C1-S2-C3-C4 58°; S2-C3-C4-O5 -107°; C3-C4-C6-C7 -150°; C4-C6-C7-O8 -174°; C6-C7-O8-H24 173°, 2.47
- 4: C1-S2-C3-C4 -168°; S2-C3-C4-O5 -121°; C3-C4-C6-C7 125°; C4-C6-C7-O8 63°; C6-C7-O8-H24 -42°; hydrogen bond O8-H···O5 1.96 Å, 2.98
- 5: C1-S2-C3-C4 -174°; S2-C3-C4-O5 -123°; C3-C4-C6-C7 140°; C4-C6-C7-O8 61°; C6-C7-O8-H24 -46°; hydrogen bond O8-H···O5 1.94 Å, 3.42

## CN(C)[C@H]1CC[C@@H]2CC[C@H]21

- 1: C1-N2-C4-C5 -180°, 0.00
- 2: C1-N2-C4-C5 -65°, 11.16
- 3: C1-N2-C4-C5 66°, 13.67

## CN(C)[C@H]1CC[C@@H]2CC[C@@H]21

- 1: C1-N2-C4-C5 50°, 0.00
- 2: C1-N2-C4-C5 55°, 2.41
- 3: C1-N2-C4-C5 -57°, 3.95
- 4: C1-N2-C4-C5 172°, 5.78
- 5: C1-N2-C4-C5 -67°, 10.47

## CO[C@H](N)NC(=O)c1nnsc1OC#N

- 1: C1-O2-C3-N4 -67°; O2-C3-N4-H20 174°; O2-C3-N5-C6 -172°; C3-N5-C6-O7 -2°; N5-C6-C8-N9 -8°, 0.00
- 2: C1-O2-C3-N4 -173°; O2-C3-N4-H20 48°; O2-C3-N5-C6 -102°; C3-N5-C6-O7 0°; N5-C6-C8-N9 0°, 0.00
- 3: C1-O2-C3-N4 -173°; O2-C3-N4-H20 71°; O2-C3-N5-C6 -101°; C3-N5-C6-O7 5°; N5-C6-C8-N9 10°, 2.80
- 4: C1-O2-C3-N4 -71°; O2-C3-N4-H20 177°; O2-C3-N5-C6 -90°; C3-N5-C6-O7 -9°; N5-C6-C8-N9 -4°, 5.36
- 5: C1-O2-C3-N4 63°; O2-C3-N4-H20 173°; O2-C3-N5-C6 -89°; C3-N5-C6-O7 -3°; N5-C6-C8-N9 -1°, 5.61

## CC(=O)OCCl

- 1: C1-C2-O4-C5 180°; C2-O4-C5-Cl6 -180°, 0.00
- 2: C1-C2-O4-C5 -5°; C2-O4-C5-Cl6 -81°, 19.60